Calculated bonds broken and formed (isolated molecules, 298.15 K, bond dissociation enthalpies in kcal/mol, ±0.6 kcal/mol)

CC(C)(C)c1csc(Cc2ccccc2)n1 + water (O) -> phenol (Oc1ccccc1) + Cc1nc(C(C)(C)C)cs1
Broken: C-C in CC(C)(C)c1csc(Cc2ccccc2)n1 89.9, O-H in water (O) 118.6
Formed: C-O in phenol (Oc1ccccc1) 111.3, C-H in Cc1nc(C(C)(C)C)cs1 86.6
ΔH = 208.5 - 197.9 = 10.6 kcal/mol